# Conformers (computed, gas phase, atoms numbered as in the SMILES, hydrogens last, machine-learned potential, ±0.1 kcal/mol)

## N[C@](S)(Br)/C(=N\O)c1nc(Br)nnc1F

{"conformer": "1", "shape": "H16-N1-C2-S3 170°; N1-C2-S3-H18 179°; N1-C2-C5-N6 -28°; C5-N6-O7-H19 4°; C2-C5-C8-N9 43°; hydrogen bond O7-H···N1 1.80 Å", "energy_above_the_lowest_kcal_per_mol": 0.00}
{"conformer": "2", "shape": "H16-N1-C2-S3 167°; N1-C2-S3-H18 57°; N1-C2-C5-N6 179°; C5-N6-O7-H19 -180°; C2-C5-C8-N9 104°", "energy_above_the_lowest_kcal_per_mol": 1.19}
{"conformer": "3", "shape": "H16-N1-C2-S3 -170°; N1-C2-S3-H18 -171°; N1-C2-C5-N6 -14°; C5-N6-O7-H19 -180°; C2-C5-C8-N9 49°", "energy_above_the_lowest_kcal_per_mol": 1.34}
{"conformer": "4", "shape": "H16-N1-C2-S3 64°; N1-C2-S3-H18 -180°; N1-C2-C5-N6 175°; C5-N6-O7-H19 -178°; C2-C5-C8-N9 -53°; hydrogen bond N1-H···N9 2.28 Å", "energy_above_the_lowest_kcal_per_mol": 1.57}
{"conformer": "5", "shape": "H16-N1-C2-S3 81°; N1-C2-S3-H18 174°; N1-C2-C5-N6 -180°; C5-N6-O7-H19 -178°; C2-C5-C8-N9 115°", "energy_above_the_lowest_kcal_per_mol": 2.91}

## N[C@H](S)Cc1cncs1

{"conformer": "1", "shape": "H10-N1-C2-S3 66°; N1-C2-S3-H13 167°; N1-C2-C4-C5 54°; C2-C4-C5-C6 -103°", "energy_above_the_lowest_kcal_per_mol": 0.00}
{"conformer": "2", "shape": "H10-N1-C2-S3 60°; N1-C2-S3-H13 176°; N1-C2-C4-C5 -175°; C2-C4-C5-C6 77°", "energy_above_the_lowest_kcal_per_mol": 0.34}
{"conformer": "3", "shape": "H10-N1-C2-S3 -45°; N1-C2-S3-H13 -63°; N1-C2-C4-C5 67°; C2-C4-C5-C6 123°", "energy_above_the_lowest_kcal_per_mol": 0.37}
{"conformer": "4", "shape": "H10-N1-C2-S3 -53°; N1-C2-S3-H13 -55°; N1-C2-C4-C5 -61°; C2-C4-C5-C6 -86°", "energy_above_the_lowest_kcal_per_mol": 0.42}
{"conformer": "5", "shape": "H10-N1-C2-S3 180°; N1-C2-S3-H13 51°; N1-C2-C4-C5 -61°; C2-C4-C5-C6 -89°", "energy_above_the_lowest_kcal_per_mol": 1.17}

## N[C@H](SCCO)S[C@H]1CCC[C@H]2S[C@@H]2O1

{"conformer": "1", "shape": "H16-N1-C2-S3 60°; N1-C2-S3-C4 143°; C2-S3-C4-C5 59°; S3-C4-C5-O6 58°; C4-C5-O6-H23 -66°", "energy_above_the_lowest_kcal_per_mol": 0.00}
{"conformer": "2", "shape": "H16-N1-C2-S3 -54°; N1-C2-S3-C4 -76°; C2-S3-C4-C5 74°; S3-C4-C5-O6 -78°; C4-C5-O6-H23 62°; hydrogen bond O6-H···N1 1.89 Å", "energy_above_the_lowest_kcal_per_mol": 0.92}
{"conformer": "3", "shape": "H16-N1-C2-S3 -161°; N1-C2-S3-C4 -34°; C2-S3-C4-C5 -153°; S3-C4-C5-O6 64°; C4-C5-O6-H23 -62°; hydrogen bond N1-H···O15 2.22 Å", "energy_above_the_lowest_kcal_per_mol": 1.24}
{"conformer": "4", "shape": "H16-N1-C2-S3 60°; N1-C2-S3-C4 171°; C2-S3-C4-C5 104°; S3-C4-C5-O6 -178°; C4-C5-O6-H23 -68°", "energy_above_the_lowest_kcal_per_mol": 2.02}
{"conformer": "5", "shape": "H16-N1-C2-S3 -55°; N1-C2-S3-C4 -60°; C2-S3-C4-C5 92°; S3-C4-C5-O6 58°; C4-C5-O6-H23 -57°", "energy_above_the_lowest_kcal_per_mol": 3.46}

## N[C@H](c1c[nH]nn1)C(F)(F)F

{"conformer": "1", "shape": "H12-N1-C2-C3 -55°; N1-C2-C3-C4 -51°; N1-C2-C8-F9 63°", "energy_above_the_lowest_kcal_per_mol": 0.00}
{"conformer": "2", "shape": "H12-N1-C2-C3 -80°; N1-C2-C3-C4 168°; N1-C2-C8-F9 -61°", "energy_above_the_lowest_kcal_per_mol": 0.61}
{"conformer": "3", "shape": "H12-N1-C2-C3 71°; N1-C2-C3-C4 -2°; N1-C2-C8-F9 62°", "energy_above_the_lowest_kcal_per_mol": 0.80}

## N[C@H](c1cc[nH]c1)[N+](=O)[O-]

{"conformer": "1", "shape": "H11-N1-C2-C3 62°; N1-C2-C3-C4 -169°; N1-C2-N8-O9 26°", "energy_above_the_lowest_kcal_per_mol": 0.00}
{"conformer": "2", "shape": "H11-N1-C2-C3 55°; N1-C2-C3-C4 82°; N1-C2-N8-O9 -143°", "energy_above_the_lowest_kcal_per_mol": 1.19}
{"conformer": "3", "shape": "H11-N1-C2-C3 -74°; N1-C2-C3-C4 97°; N1-C2-N8-O9 -132°", "energy_above_the_lowest_kcal_per_mol": 4.49}
{"conformer": "4", "shape": "H11-N1-C2-C3 -164°; N1-C2-C3-C4 142°; N1-C2-N8-O9 -90°", "energy_above_the_lowest_kcal_per_mol": 4.86}

## N[C@H](c1cc[nH]n1)S(=O)(=O)Nc1nnon1

{"conformer": "1", "shape": "H17-N1-C2-C3 166°; N1-C2-C3-C4 150°; N1-C2-S8-O9 -43°; C2-S8-N11-C12 76°; S8-N11-C12-N13 11°", "energy_above_the_lowest_kcal_per_mol": 0.00}
{"conformer": "2", "shape": "H17-N1-C2-C3 44°; N1-C2-C3-C4 151°; N1-C2-S8-O9 -32°; C2-S8-N11-C12 -65°; S8-N11-C12-N13 171°", "energy_above_the_lowest_kcal_per_mol": 0.18}
{"conformer": "3", "shape": "H17-N1-C2-C3 163°; N1-C2-C3-C4 157°; N1-C2-S8-O9 -174°; C2-S8-N11-C12 -80°; S8-N11-C12-N13 -169°", "energy_above_the_lowest_kcal_per_mol": 0.31}
{"conformer": "4", "shape": "H17-N1-C2-C3 66°; N1-C2-C3-C4 18°; N1-C2-S8-O9 -148°; C2-S8-N11-C12 -52°; S8-N11-C12-N13 166°", "energy_above_the_lowest_kcal_per_mol": 1.12}
{"conformer": "5", "shape": "H17-N1-C2-C3 44°; N1-C2-C3-C4 127°; N1-C2-S8-O9 -52°; C2-S8-N11-C12 -72°; S8-N11-C12-N13 -37°", "energy_above_the_lowest_kcal_per_mol": 1.53}